# Bond dissociation enthalpies (calculated, isolated molecules, 298.15 K, some bonds left out, ±0.6 kcal/mol)

## CC(=O)NC1CCC(P(C)C)SCC1N(CCO)C(=O)O

bond: radicals formed | bond dissociation enthalpy (kcal/mol)
- O-H: CC(=O)NC1CCC(P(C)C)SCC1N(CCO)C([O])=O + hydrogen atom ([H]) | 108.5
- C-O: CC(=O)NC1CCC(P(C)C)SCC1N([C]=O)CCO + hydroxyl radical ([OH]) | 108.3
- N-H: CC(=O)[N]C1CCC(P(C)C)SCC1N(CCO)C(=O)O + hydrogen atom ([H]) | 108.1
- O-H: CC(=O)NC1CCC(P(C)C)SCC1N(CC[O])C(=O)O + hydrogen atom ([H]) | 107.3
- C-N: CC(=O)NC1CCC(P(C)C)SCC1[N]CCO + O=[C]O | 99.2
- C-H: [CH2]C(=O)NC1CCC(P(C)C)SCC1N(CCO)C(=O)O + hydrogen atom ([H]) | 98.5
- C-N: acetyl radical (C[C]=O) + CP(C)C1CCC([NH])C(N(CCO)C(=O)O)CS1 | 98.3
- C-H: CC(=O)NC1[CH]CC(P(C)C)SCC1N(CCO)C(=O)O + hydrogen atom ([H]) | 97.8
- C-H: [CH2]P(C)C1CCC(NC(C)=O)C(N(CCO)C(=O)O)CS1 + hydrogen atom ([H]) | 97.7
- C-N: CC([NH])=O + CP(C)C1CC[CH]C(N(CCO)C(=O)O)CS1 | 97.1
- C-H: CC(=O)NC1C[CH]C(P(C)C)SCC1N(CCO)C(=O)O + hydrogen atom ([H]) | 96.7
- C-H: CC(=O)NC1CCC(P(C)C)SCC1N([CH]CO)C(=O)O + hydrogen atom ([H]) | 96.1
- C-O: [CH2]CN(C(=O)O)C1CSC(P(C)C)CCC1NC(C)=O + hydroxyl radical ([OH]) | 95.8
- C-H: CC(=O)NC1CCC(P(C)C)SC[C]1N(CCO)C(=O)O + hydrogen atom ([H]) | 93.5
- C-H: CC(=O)NC1CCC(P(C)C)S[CH]C1N(CCO)C(=O)O + hydrogen atom ([H]) | 93.4
- C-H: CC(=O)NC1CCC(P(C)C)SCC1N(C[CH]O)C(=O)O + hydrogen atom ([H]) | 93.3
- C-N: CC(=O)NC1CCC(P(C)C)SCC1[N]C(=O)O + [CH2]CO | 93.1
- C-N: CC(=O)NC1[CH]CSC(P(C)C)CC1 + O=C(O)[N]CCO | 91.6
- C-H: CC(=O)N[C]1CCC(P(C)C)SCC1N(CCO)C(=O)O + hydrogen atom ([H]) | 91.4
- C-C: methyl radical ([CH3]) + CP(C)C1CCC(N[C]=O)C(N(CCO)C(=O)O)CS1 | 90.3
- C-H: CC(=O)NC1CC[C](P(C)C)SCC1N(CCO)C(=O)O + hydrogen atom ([H]) | 89.5
- C-C: [CH2]N(C(=O)O)C1CSC(P(C)C)CCC1NC(C)=O + [CH2]O | 81.2
- C-P: C[P]C1CCC(NC(C)=O)C(N(CCO)C(=O)O)CS1 + methyl radical ([CH3]) | 75.3
- C-P: CC(=O)NC1CC[CH]SCC1N(CCO)C(=O)O + C[P]C | 67.6

## CC(=O)NC1CCC(SCCNO)CC1

- N-H: CC(=O)[N]C1CCC(SCCNO)CC1 + hydrogen atom ([H]) | 107.2
- C-H: CC(=O)NC1[CH]CC(SCCNO)CC1 + hydrogen atom ([H]) | 100.2
- C-H: [CH2]C(=O)NC1CCC(SCCNO)CC1 + hydrogen atom ([H]) | 98.4
- C-H: CC(=O)NC1C[CH]C(SCCNO)CC1 + hydrogen atom ([H]) | 98.2
- C-N: CC([NH])=O + ONCCSC1CC[CH]CC1 | 96.5
- C-N: acetyl radical (C[C]=O) + [NH]C1CCC(SCCNO)CC1 | 96.0
- C-H: CC(=O)N[C]1CCC(SCCNO)CC1 + hydrogen atom ([H]) | 95.3
- C-H: CC(=O)NC1CCC(SC[CH]NO)CC1 + hydrogen atom ([H]) | 94.7
- C-H: CC(=O)NC1CC[C](SCCNO)CC1 + hydrogen atom ([H]) | 92.3
- C-H: CC(=O)NC1CCC(S[CH]CNO)CC1 + hydrogen atom ([H]) | 92.1
- C-C: methyl radical ([CH3]) + O=[C]NC1CCC(SCCNO)CC1 | 87.6
- N-H: CC(=O)NC1CCC(SCC[N]O)CC1 + hydrogen atom ([H]) | 81.5
- C-C: [CH2]SC1CCC(NC(C)=O)CC1 + [CH2]NO | 77.7
- O-H: CC(=O)NC1CCC(SCCN[O])CC1 + hydrogen atom ([H]) | 75.4
- C-S: CC(=O)NC1CCC([S])CC1 + [CH2]CNO | 74.5
- C-S: CC(=O)NC1CC[CH]CC1 + ONCC[S] | 72.4
- C-N: [CH2]CSC1CCC(NC(C)=O)CC1 + [NH]O | 69.4
- N-O: CC(=O)NC1CCC(SCC[NH])CC1 + hydroxyl radical ([OH]) | 63.4

## CC(=O)NC1CCC1COC1CCCS1

- N-H: CC(=O)[N]C1CCC1COC1CCCS1 + hydrogen atom ([H]) | 107.7
- C-N: CC([NH])=O + [CH]1CCC1COC1CCCS1 | 101.6
- C-H: CC(=O)NC1CCC1COC1[CH]CCS1 + hydrogen atom ([H]) | 101.4
- C-H: CC(=O)NC1[CH]CC1COC1CCCS1 + hydrogen atom ([H]) | 100.9
- C-H: CC(=O)NC1C[CH]C1COC1CCCS1 + hydrogen atom ([H]) | 100.7
- C-H: CC(=O)NC1CC[C]1COC1CCCS1 + hydrogen atom ([H]) | 100.4
- C-H: CC(=O)NC1CCC1COC1C[CH]CS1 + hydrogen atom ([H]) | 99.1
- C-N: acetyl radical (C[C]=O) + [NH]C1CCC1COC1CCCS1 | 98.7
- C-H: [CH2]C(=O)NC1CCC1COC1CCCS1 + hydrogen atom ([H]) | 98.5
- C-H: CC(=O)NC1CCC1CO[C]1CCCS1 + hydrogen atom ([H]) | 95.8
- C-H: CC(=O)N[C]1CCC1COC1CCCS1 + hydrogen atom ([H]) | 95.1
- C-C: CC(=O)NC1[CH]CC1 + [CH2]OC1CCCS1 | 92.5
- C-H: CC(=O)NC1CCC1COC1CC[CH]S1 + hydrogen atom ([H]) | 92.1
- C-C: methyl radical ([CH3]) + O=[C]NC1CCC1COC1CCCS1 | 88.5
- C-O: [CH2]C1CCC1NC(C)=O + [O]C1CCCS1 | 84.9
- C-O: CC(=O)NC1CCC1C[O] + [CH]1CCCS1 | 83.7

## CC(=O)NC1CCC2CCCCNC21

- N-H: CC(=O)[N]C1CCC2CCCCNC21 + hydrogen atom ([H]) | 108.5
- C-H: CC(=O)NC1CCC2CC[CH]CNC21 + hydrogen atom ([H]) | 100.0
- C-H: [CH2]C(=O)NC1CCC2CCCCNC21 + hydrogen atom ([H]) | 99.8
- C-H: CC(=O)NC1[CH]CC2CCCCNC21 + hydrogen atom ([H]) | 99.7
- C-H: CC(=O)NC1CCC2C[CH]CCNC21 + hydrogen atom ([H]) | 99.2
- C-H: CC(=O)NC1CCC2[CH]CCCNC21 + hydrogen atom ([H]) | 98.7
- C-N: CC([NH])=O + [CH]1CCC2CCCCNC12 | 98.6
- C-H: CC(=O)NC1C[CH]C2CCCCNC21 + hydrogen atom ([H]) | 98.0
- C-N: acetyl radical (C[C]=O) + [NH]C1CCC2CCCCNC12 | 97.9
- N-H: CC(=O)NC1CCC2CCCC[N]C21 + hydrogen atom ([H]) | 94.8
- C-H: CC(=O)N[C]1CCC2CCCCNC12 + hydrogen atom ([H]) | 94.3
- C-H: CC(=O)NC1CC[C]2CCCCNC21 + hydrogen atom ([H]) | 93.8
- C-H: CC(=O)NC1CCC2CCC[CH]NC21 + hydrogen atom ([H]) | 92.9
- C-H: CC(=O)NC1CCC2CCCCN[C]21 + hydrogen atom ([H]) | 90.9
- C-C: methyl radical ([CH3]) + O=[C]NC1CCC2CCCCNC21 | 89.6